## Calculated tautomeric equilibria (isolated molecules, 298.15 K, machine-learned potential, ±0.014 eV)

tautomer A: tautomer B, ΔH (A to B) (eV), ΔG (A to B) (eV)
- CC(C)(C#N)C[N+](=O)[O-]: CC(C)(C#N)C=[N+]([O-])O, 0.516, 0.512
- O=CCC(=O)C=CO: O=CCC(=O)CC=O, 0.168, 0.136
- O=CCC(=O)C=CO: O=C(C=CO)C=CO, -0.210, -0.133
- O=CCC(=O)C=CO: O=CC=C(O)C=CO, 0.280, 0.291
- O=CCC(=O)C=CO: O=CC=C(O)CC=O, 0.023, 0.023
- CC(=O)CCCCBr: CC(O)=CCCCBr, 0.370, 0.417
- CC(=O)CCCCBr: C=C(O)CCCCBr, 0.519, 0.547
- O=C(CF)C1CO1: OC(CF)=C1CO1, 0.787, 0.767
- O=C(CF)C1CO1: OC(=CF)C1CO1, 0.328, 0.336
- CC(=O)CC(=S)OCO: C=C(O)C=C(S)OCO, 1.049, 1.047
- CC(=O)CC(=S)OCO: CC(O)=CC(=S)OCO, -0.163, -0.106
- CC(=O)CC(=S)OCO: C=C(O)CC(=S)OCO, 0.507, 0.548
- NC(=S)NO: NC(S)N=O, 1.172, 1.136
- NC(=S)NO: N=C(S)NO, 0.513, 0.504
- NC(=S)NO: NC(S)=NO, 0.175, 0.148
- C=C(O)CC(N)=O: CC(O)=CC(=N)O, 0.098, 0.125
- C=C(O)CC(N)=O: CC(=O)C=C(N)O, -0.302, -0.307
- C=C(O)CC(N)=O: CC(=O)CC(N)=O, -0.461, -0.491
- C=C(O)CC(N)=O: C=C(O)C=C(N)O, 0.752, 0.757
- NC(=S)CB(O)O: N=C(S)CB(O)O, 0.348, 0.338
- NC(=S)CB(O)O: NC(S)=CB(O)O, 0.524, 0.519
- CCC1CN(C(C)=O)C1: C=C(O)N1CC(CC)C1, 0.991, 1.036
- NC(=O)C1CCC(F)C1: N=C(O)C1CCC(F)C1, 0.525, 0.553
- NC(=O)C1CCC(F)C1: NC(O)=C1CCC(F)C1, 0.985, 0.993
- N=CCCN: NC=CCN, 0.033, 0.034
- O=CCC=CS: OC=CC=CS, 0.185, 0.144
- O=CCC=CS: OC=CCC=S, 0.329, 0.351
- O=CCC=CS: O=CCCC=S, 0.049, 0.037